**Geometry, computed (gas phase, Å, at the energy minimum)**

20
C8H7NO3S
O -0.5273 -2.3860 0.9458
H -1.6394 -3.1143 3.1335
H 0.1529 0.5333 -2.4788
C 2.2265 1.2838 -2.5861
C -1.2505 0.1278 -0.0655
O 0.3343 0.6904 1.6170
C 3.1880 1.6461 -1.6790
N -1.9657 -2.2641 2.7147
H 2.3694 1.3157 -3.6544
C 0.1130 0.5833 0.4259
H 4.1840 2.0000 -1.8863
H -2.6861 -1.7147 3.1464
H -1.8129 0.9877 -0.4271
O -2.9790 -0.0294 1.5965
C 1.1218 0.9180 -0.5799
S 2.6611 1.4826 -0.0665
C -1.9912 -0.4981 1.0845
H -1.1320 -0.6000 -0.8673
C 1.0349 0.8633 -1.9515
C -1.4019 -1.8254 1.5783

Structure: NC(=O)C(=O)CC(=O)c1cccs1

13
C4H5NO3
N 0.1354 0.8098 -2.2203
H -0.9572 -0.0199 2.8469
C -0.3369 0.2359 1.9734
H 1.1321 0.7810 -2.3355
O 0.0070 1.3717 1.7641
H -0.8102 -1.5462 0.9141
H 0.8276 -1.5100 1.6044
O -1.5991 0.1939 -0.8693
C 0.0660 -0.9224 1.0914
O 1.7801 -0.4936 -0.5349
C -0.4137 0.2390 -1.1370
H -0.4512 1.2740 -2.8873
C 0.6201 -0.4134 -0.2101

Structure: NC(=O)C(=O)CC=O